**Geometry, calculated (gas phase, Å, at the energy minimum)**

42
C14H23NO3S
H -0.328 1.894 -7.276
H 1.562 -2.250 3.307
H -0.014 1.322 -1.713
H 1.594 -0.414 1.679
C 0.642 -0.659 2.166
S 1.518 -0.852 -0.799
C 1.201 -0.906 -2.581
C -0.196 -0.411 -2.950
C 0.979 -1.343 3.489
H -0.740 2.469 1.556
O -0.056 0.201 -4.242
H -2.142 1.645 -0.075
H -2.278 0.392 1.129
H -1.161 -1.712 1.614
C 0.800 1.481 3.411
H 0.057 -1.638 3.999
C -1.196 0.302 -4.941
C -0.432 1.473 1.227
N -1.312 0.908 -6.054
C -0.133 -1.608 1.251
H 1.368 -1.909 -2.969
C 1.769 -0.406 4.385
O 1.069 0.801 4.621
H -1.630 1.067 -2.363
H -0.435 -2.163 -0.772
H 2.738 -0.182 3.920
C -1.580 0.853 0.426
C -1.196 -0.164 -0.653
H 1.951 -0.848 5.363
H -2.112 -0.714 -0.899
H 1.745 1.741 2.910
C -0.171 -1.247 -0.237
H -0.875 -1.264 -3.052
H 0.296 2.406 3.689
H 0.451 1.611 0.597
C -0.764 0.560 -1.934
H -0.995 0.429 3.006
H -2.085 -0.179 -4.552
C -0.068 0.660 2.466
H 1.926 -0.235 -3.038
O -0.092 1.484 -6.441
H 0.327 -2.595 1.331
SMILES: O/N=C\O[C@H]1CS[C@H]2C[C@@H]3CCOC[C@H]3CC[C@H]2C1